# Reaction enthalpies from bond strengths (computed, isolated molecules, 298.15 K, bond dissociation enthalpies in kJ/mol, ±2 kJ/mol)

COC(=O)CN=CCBr + chloromethane, CCl -> methane, C + COC(=O)CN=CC(Cl)Br; broken H-C in COC(=O)CN=CCBr 372.4, C-Cl in chloromethane, CCl 349.7; formed H-C in methane, C 438.0, C-Cl in COC(=O)CN=CC(Cl)Br 287.4; ΔH 722.1 - 725.4 = -3.3 kJ/mol

COC(=O)CN=CCCN + methane, C -> CCC=NCC(=O)OC + methylamine, CN; broken C-C in COC(=O)CN=CCCN 307.8, C-H in methane, C 438.0; formed C-C in CCC=NCC(=O)OC 332.1, C-H in methylamine, CN 387.8; ΔH 745.8 - 719.9 = 25.9 kJ/mol

COC(=O)CN=CCO + hydrogen fluoride, F -> OCC=NCF + methyl formate, COC=O; broken C-C in COC(=O)CN=CCO 335.6, F-H in hydrogen fluoride, F 570.3; formed C-F in OCC=NCF 441.3, C-H in methyl formate, COC=O 415.9; ΔH 905.9 - 857.2 = 48.7 kJ/mol

COC(=O)CN=CCc1ccccc1 + hydrogen peroxide, OO -> water, O + COC(=O)CN=C(O)Cc1ccccc1; broken H-C in COC(=O)CN=CCc1ccccc1 409.8, O-O in hydrogen peroxide, OO 209.5; formed H-O in water, O 496.4, C-O in COC(=O)CN=C(O)Cc1ccccc1 451.4; ΔH 619.3 - 947.8 = -328.5 kJ/mol